# Calculated bond dissociation enthalpy by substituent (isolated molecules, 298.15 K, from a machine-learned potential, ±1.9 kJ/mol)

| substituent | molecule | product | bond dissociation enthalpy (kJ/mol) |
| --- | --- | --- | --- |
| benzyl | CC(Br)CCCc1ccccc1 | C[C](Br)CCCc1ccccc1 + [H] | 404 |
| amino | CC(Br)CCN | C[C](Br)CCN + [H] | 407 |
| cyclopropyl | CC(Br)CCC1CC1 | C[C](Br)CCC1CC1 + [H] | 407 |
| phenyl | CC(Br)CCc1ccccc1 | C[C](Br)CCc1ccccc1 + [H] | 407 |
| tert-butyl | CC(Br)CCC(C)(C)C | C[C](Br)CCC(C)(C)C + [H] | 407 |
| methyl | CCCC(C)Br | CCC[C](C)Br + [H] | 407 |
| aminomethyl | CC(Br)CCCN | C[C](Br)CCCN + [H] | 407 |
| nitro | CC(Br)CC[N+](=O)[O-] | C[C](Br)CC[N+](=O)[O-] + [H] | 408 |
| hydroxymethyl | CC(Br)CCCO | C[C](Br)CCCO + [H] | 408 |
| dimethylamino | CC(Br)CCN(C)C | C[C](Br)CCN(C)C + [H] | 408 |
| mercapto | CC(Br)CCS | C[C](Br)CCS + [H] | 408 |
| fluoro | CC(Br)CCF | C[C](Br)CCF + [H] | 408 |
| H | CCC(C)Br | CC[C](C)Br + [H] | 408 |
| methoxy | COCCC(C)Br | COCC[C](C)Br + [H] | 408 |
| cyano | CC(Br)CCC#N | C[C](Br)CCC#N + [H] | 408 |
| carbamoyl | CC(Br)CCC(N)=O | C[C](Br)CCC(N)=O + [H] | 409 |
| acetyl | CC(=O)CCC(C)Br | C[C](Br)CCC(C)=O + [H] | 410 |
| vinyl | C=CCCC(C)Br | C=CCC[C](C)Br + [H] | 410 |
| methoxycarbonyl | COC(=O)CCC(C)Br | COC(=O)CC[C](C)Br + [H] | 410 |
| bromo | CC(Br)CCBr | C[C](Br)CCBr + [H] | 410 |